## Bond dissociation enthalpies, computed (isolated molecules, 298.15 K, ±2 kJ/mol)

### C=NOC(=O)Cc1ccc([N+](=O)[O-])cc1

| bond | radicals formed | bond dissociation enthalpy (kJ/mol) |
| --- | --- | --- |
| N-O | C=[N] + [O]C(=O)Cc1ccc([N+](=O)[O-])cc1 | 210 |
| C-O | C=N[O] + O=[C]Cc1ccc([N+](=O)[O-])cc1 | 301 |
| C-C | C=NO[C]=O + [CH2]c1ccc([N+](=O)[O-])cc1 | 324 |
| C-C | [CH2]C(=O)ON=C + O=[N+]([O-])c1cc[c]cc1 | 414 |
| C-H | [CH]=NOC(=O)Cc1ccc([N+](=O)[O-])cc1 + [H] | 439 |
| C-H | C=NOC(=O)[CH]c1ccc([N+](=O)[O-])cc1 + [H] | 354 |
| C-H | C=NOC(=O)Cc1[c]cc([N+](=O)[O-])cc1 + [H] | 476 |
| C-H | C=NOC(=O)Cc1c[c]c([N+](=O)[O-])cc1 + [H] | 483 |
| C-N | C=NOC(=O)Cc1cc[c]cc1 + O=[N+][O-] | 309 |

### C=NOC(=O)Cc1ccco1

| bond | radicals formed | bond dissociation enthalpy (kJ/mol) |
| --- | --- | --- |
| N-O | C=[N] + [O]C(=O)Cc1ccco1 | 205 |
| C-O | C=N[O] + O=[C]Cc1ccco1 | 300 |
| C-C | C=NO[C]=O + [CH2]c1ccco1 | 310 |
| C-C | [CH2]C(=O)ON=C + [c]1ccco1 | 446 |
| C-H | [CH]=NOC(=O)Cc1ccco1 + [H] | 439 |
| C-H | C=NOC(=O)[CH]c1ccco1 + [H] | 329 |
| C-H | C=NOC(=O)Cc1[c]cco1 + [H] | 502 |
| C-H | C=NOC(=O)Cc1c[c]co1 + [H] | 501 |
| C-H | C=NOC(=O)Cc1cc[c]o1 + [H] | 502 |